## Acidities of O=[N+]([O-])CC1CCC1 (calculated, isolated molecules, 298.15 K, ±1.9 kJ/mol)

ion formed               atom  deprotonation enthalpy (kJ/mol)
O=[N+]([O-])[CH-]C1CCC1  C     1483